Heats of reaction (calculated, isolated molecules, 298.15 K, ±3 kJ/mol):

reaction	ΔH (kJ/mol)	ΔG (kJ/mol)
C#CCCC(=N)O + ClCl -> C#CCC(Cl)C(=N)O + Cl	-114	-112
C#CCCC(=N)O + ClCl -> C#CC(Cl)CC(=N)O + Cl	-109	-107
C1CC2CNCSC2N1 + OO -> O=S1CNCC2CCNC21 + O	-217	-210
C1CC2CNCSC2N1 + ClCl -> ClC1CNC2SCNCC12 + Cl	-124	-119
C=CC1CCCC(O)C1 + Cl -> CC(Cl)C1CCCC(O)C1	-73	-26
C=CC1CCCC(O)C1 + O -> CC(O)C1CCCC(O)C1	-49	-2
C#Cc1csc(CN)n1 + O[N+](=O)[O-] -> C#Cc1nc(CN)sc1[N+](=O)[O-] + O	-91	-86
C#Cc1csc(CN)n1 + ClCl -> C#Cc1nc(CN)sc1Cl + Cl	-106	-103
C#CCCC(O)OC + [H][H] -> C=CCCC(O)OC	-166	-129
C#CCCC(O)OC + ClCl -> C#CCCC(O)(Cl)OC + Cl	-139	-136
CC(=O)C1COC(F)C1 + [H][H] -> CC(O)C1COC(F)C1	-62	-20
CC(=O)C1COC(F)C1 + C#N -> CC(O)(C#N)C1COC(F)C1	-47	3